Conformers (calculated, isolated molecules, atoms numbered as in the SMILES, hydrogens last, from a machine-learned potential, ±0.4 kJ/mol)

COc1ccc(C2=C[C@@H]2SC)cc1

{"conformer": "1", "shape": "C1-O2-C3-C4 1°; C5-C6-C7-C8 176°; C8-C9-S10-C11 87°", "relative_energy_kj_per_mol": 0.00}
{"conformer": "2", "shape": "C1-O2-C3-C4 -180°; C5-C6-C7-C8 176°; C8-C9-S10-C11 87°", "relative_energy_kj_per_mol": 0.99}
{"conformer": "3", "shape": "C1-O2-C3-C4 -1°; C5-C6-C7-C8 -179°; C8-C9-S10-C11 -156°", "relative_energy_kj_per_mol": 1.19}
{"conformer": "4", "shape": "C1-O2-C3-C4 -179°; C5-C6-C7-C8 -177°; C8-C9-S10-C11 -154°", "relative_energy_kj_per_mol": 1.72}

COc1ccc(C2=C[C@@H]2c2ccc(C)cc2)cc1

{"conformer": "1", "shape": "C1-O2-C3-C4 0°; C5-C6-C7-C8 172°; C8-C9-C10-C11 -31°", "relative_energy_kj_per_mol": 0.00}
{"conformer": "2", "shape": "C1-O2-C3-C4 -1°; C5-C6-C7-C8 173°; C8-C9-C10-C11 149°", "relative_energy_kj_per_mol": 0.04}
{"conformer": "3", "shape": "C1-O2-C3-C4 -179°; C5-C6-C7-C8 169°; C8-C9-C10-C11 -30°", "relative_energy_kj_per_mol": 0.94}
{"conformer": "4", "shape": "C1-O2-C3-C4 0°; C5-C6-C7-C8 -6°; C8-C9-C10-C11 148°", "relative_energy_kj_per_mol": 0.96}

COc1ccc(C2=C[C@@H]2c2ccc(Cl)cc2)cc1

{"conformer": "1", "shape": "C1-O2-C3-C4 180°; C5-C6-C7-C8 -9°; C8-C9-C10-C11 147°", "relative_energy_kj_per_mol": 0.00}
{"conformer": "2", "shape": "C1-O2-C3-C4 179°; C5-C6-C7-C8 173°; C8-C9-C10-C11 -34°", "relative_energy_kj_per_mol": 0.93}
{"conformer": "3", "shape": "C1-O2-C3-C4 -179°; C5-C6-C7-C8 169°; C8-C9-C10-C11 148°", "relative_energy_kj_per_mol": 0.95}